Distorted molecules: calculated forces (hartree/bohr, ±0.00018) and positions (bohr); atoms in the order of the SMILES, hydrogens last

## Nc1ccc(/C=C\[C@@H](C=O)c2cccs2)cc1

Energy above the relaxed shape: 0.3128 hartree

Forces:
N1 -0.1642 0.0610 -0.0575
C2 0.0673 0.0391 -0.0465
C3 -0.0905 -0.0606 -0.0155
C4 0.1505 0.0165 0.1011
C5 -0.3070 -0.0073 -0.2019
C6 0.0727 0.0910 0.0690
C7 -0.0712 -0.1957 -0.0581
C8 0.0567 0.0593 0.0429
C9 0.0648 -0.0829 0.0623
O10 -0.0782 0.0682 -0.0656
C11 -0.0370 0.0932 0.0039
C12 0.0119 0.0126 0.0089
C13 0.0625 -0.1559 -0.0245
C14 -0.0529 0.0421 -0.0224
S15 0.0032 0.0143 0.0147
C16 0.2906 -0.0022 0.2089
C17 -0.0925 -0.0315 -0.0076
H18 0.1425 -0.0075 0.0205
H19 -0.0027 -0.0040 -0.0046
H20 0.0060 0.0050 0.0066
H21 -0.0229 0.0018 -0.0170
H22 -0.0194 -0.0093 -0.0227
H23 -0.0346 0.0547 -0.0594
H24 0.0221 -0.0230 0.0499
H25 0.0122 0.0034 0.0076
H26 -0.0112 0.0194 -0.0375
H27 -0.0238 0.0520 0.0507
H28 0.0353 -0.0360 -0.0054
H29 -0.0544 -0.0287 -0.0246
H30 0.0640 0.0114 0.0235

Positions:
N1 1.161 -8.452 5.402
C2 0.463 -6.583 3.417
C3 -1.723 -6.398 1.931
C4 -2.506 -5.142 -0.360
C5 -0.322 -3.328 -0.863
C6 -1.200 -1.617 -3.006
C7 -0.568 1.116 -3.027
C8 0.884 2.594 -1.554
C9 3.565 2.961 -2.586
O10 5.411 1.782 -1.387
C11 -0.290 5.003 -0.996
C12 -0.847 6.428 1.148
C13 -1.827 9.322 0.609
C14 -1.809 9.594 -1.887
S15 -1.122 6.891 -3.698
C16 1.689 -3.042 0.100
C17 2.303 -4.752 2.321
H18 2.829 -8.488 5.648
H19 0.263 -10.107 5.368
H20 -3.213 -7.788 2.434
H21 -4.322 -5.282 -1.086
H22 -2.684 -2.186 -4.162
H23 -1.675 1.518 -4.497
H24 0.857 1.684 0.156
H25 3.644 3.766 -4.504
H26 -0.393 5.614 3.141
H27 -2.332 10.144 2.221
H28 -3.047 11.307 -2.558
H29 3.466 -1.612 0.105
H30 3.936 -4.677 3.287

## C=C[C@@H](Br)O/C=C/P(C)C

Energy above the relaxed shape: 0.0640 hartree

Forces:
C1 0.0266 -0.1399 -0.1220
C2 0.0076 0.0465 0.0939
C3 -0.0923 0.0323 -0.0439
Br4 0.0028 0.0103 -0.0141
O5 0.0760 -0.1064 0.0332
C6 -0.0187 0.0403 -0.0053
C7 -0.0262 0.0003 -0.0234
P8 0.0075 0.0255 0.0016
C9 -0.0516 -0.0311 -0.0058
C10 -0.0781 -0.0491 0.0160
H11 -0.0339 0.0469 -0.0044
H12 -0.0110 0.0706 0.0533
H13 0.0025 -0.0046 -0.0107
H14 0.0256 0.0205 0.0084
H15 0.0206 -0.0120 0.0182
H16 0.0228 -0.0181 0.0147
H17 0.0177 0.0159 -0.0043
H18 0.0086 0.0198 -0.0044
H19 0.0151 -0.0108 0.0090
H20 -0.0059 0.0122 -0.0003
H21 0.0037 -0.0028 -0.0015
H22 0.0807 0.0339 -0.0081

Positions:
C1 1.273 5.820 6.073
C2 0.160 5.652 3.637
C3 0.289 3.579 1.867
Br4 1.464 4.973 -1.404
O5 1.732 1.839 2.592
C6 1.650 -0.557 1.423
C7 0.261 -1.156 -0.568
P8 0.411 -4.453 -1.764
C9 -2.922 -5.025 -1.973
C10 1.058 -3.647 -5.125
H11 2.651 4.081 6.548
H12 1.124 7.276 7.208
H13 -1.134 7.205 3.261
H14 -1.680 2.769 1.327
H15 2.816 -1.894 2.275
H16 -1.091 0.201 -1.555
H17 -3.984 -5.454 -0.192
H18 -3.246 -6.953 -2.833
H19 -4.099 -3.634 -3.068
H20 -0.327 -2.415 -5.942
H21 0.925 -5.404 -6.183
H22 2.796 -2.977 -5.211

## CC(=O)NCC(=O)/C=C(\O)[SiH3]

Energy above the relaxed shape: 0.1682 hartree

Forces:
C1 0.0120 0.0611 -0.0773
C2 0.0782 -0.1188 -0.0134
O3 -0.1032 0.0978 0.0442
N4 -0.0165 -0.0010 -0.0260
C5 0.1547 -0.0701 0.2223
C6 -0.0875 -0.1260 -0.0722
O7 0.0326 0.0224 0.0089
C8 0.0393 0.0651 0.0345
C9 -0.2158 0.1217 0.0644
O10 0.2006 -0.1644 -0.0808
Si11 -0.0461 0.0471 -0.0124
H12 0.0011 -0.0018 0.0130
H13 0.0100 -0.0164 0.0110
H14 -0.0088 -0.0251 0.0374
H15 0.0146 -0.0037 -0.0048
H16 -0.1257 0.1567 -0.1217
H17 0.0071 -0.0048 -0.0433
H18 -0.0134 -0.0068 -0.0077
H19 0.0262 0.0140 0.0126
H20 0.0007 -0.0131 0.0075
H21 0.0353 -0.0325 -0.0100
H22 0.0047 -0.0014 0.0139

Positions:
C1 5.635 5.510 2.413
C2 2.893 5.054 1.994
O3 1.206 6.124 2.809
N4 2.448 2.615 1.118
C5 -0.172 1.710 0.508
C6 0.003 -0.745 -0.329
O7 1.853 -2.003 -0.953
C8 -2.616 -2.116 -0.866
C9 -2.652 -4.494 -1.793
O10 -0.800 -5.550 -2.248
Si11 -5.782 -6.114 -2.314
H12 6.164 6.258 4.203
H13 6.746 4.045 1.589
H14 6.109 7.117 0.873
H15 3.749 1.583 0.249
H16 -1.038 2.929 -0.262
H17 -1.052 1.665 2.595
H18 -4.144 -1.027 -0.092
H19 0.642 -4.463 -2.277
H20 -6.071 -8.432 -0.945
H21 -8.060 -4.032 -1.469
H22 -6.197 -6.505 -5.126